Computed enthalpies of isomers of C4H6FNO (gas phase, 298.15 K, from a machine-learned potential, ±0.007 eV)

isomer,enthalpy above the lowest of these (eV)
NC(=O)/C=C\CF,0.031
NC(=O)/C=C/CF,0.000